**Geometry, calculated (gas phase, Å, at the energy minimum)**

43
C14H24N2O3
C 1.0011 -2.0378 2.1066
H -3.5279 0.2488 -0.6609
C 1.3390 -3.5178 1.7818
C 3.1571 0.0021 -0.9203
H -3.5748 3.7922 -2.3817
H 2.4407 0.3870 1.5884
H 1.6320 -1.6675 2.9170
H -2.2850 3.1513 -3.3885
C -3.5103 1.6131 -2.3907
H 4.0042 0.2115 -0.2544
O 0.2868 1.3118 2.5015
H -1.3981 2.7125 1.2670
C -1.7282 1.7762 0.8125
N -2.4473 0.9021 1.6938
H 0.5309 -1.4370 0.0907
O 1.9949 0.6512 -0.4199
O -0.4979 1.0880 0.4072
C -1.8914 3.0290 -1.2531
H 2.1950 -1.7174 -1.7864
H 0.4349 -4.1170 1.6918
H 3.3822 -1.8583 1.0151
H -3.3708 1.0336 -3.3006
C 2.5648 -2.0470 0.3052
H 1.9339 -3.9591 2.5796
H -0.8838 2.7070 -1.5422
C -2.8317 3.0016 -2.4602
H 1.4741 -3.7601 -0.3858
H -1.9695 0.3738 -1.4916
H 3.3555 0.4670 -1.8831
C 1.3401 -1.3001 0.8169
H 2.9624 -4.2002 0.4441
H -1.9921 0.8930 2.5969
H -0.0344 -1.8999 2.4124
C -2.8644 0.9288 -1.1867
H -4.5803 1.7245 -2.2280
N -2.4988 2.0653 -0.3365
C 2.9740 -1.5062 -1.0497
H -3.3864 1.2604 1.8039
H -1.8201 4.0079 -0.7811
C 0.4211 0.9486 1.3547
C 2.1285 -3.4996 0.4489
H 3.9048 -1.9532 -1.4051
C 1.6351 0.1899 0.8706
SMILES: N[C@@H](OC(=O)[C@@H]1OCC[C@@H]2CCC[C@H]21)N1CCCC1